# Proton affinities, calculated (gas phase, 298.15 K, ±2 kJ/mol)

## NCC1CCC(CO)C1

ion formed,atom,proton affinity (kJ/mol)
[NH3+]CC1CCC(CO)C1,N,982.3

## C=Cc1csc(C(C)(C)C)n1

ion formed,atom,proton affinity (kJ/mol)
C=Cc1csc(C(C)(C)C)[nH+]1,N,943.9

## CS(=O)(=O)CN=CCF

ion formed,atom,proton affinity (kJ/mol)
CS(=O)(=O)C[NH+]=CCF,N,886.5
CS(=O)(=[OH+])CN=CCF,O,825.1

## Cc1c[nH]cc1CN

ion formed,atom,proton affinity (kJ/mol)
Cc1c[nH]cc1C[NH3+],N,949.1

## O=CC1=CC(=O)C=CC1=O

ion formed,atom,proton affinity (kJ/mol)
O=CC1=CC(=O)C=CC1=[OH+],O,825.6
O=C1C=CC(=O)C(C=[OH+])=C1,O,817.6
O=CC1=CC(=[OH+])C=CC1=O,O,781.7

## FC(F)(F)c1cnsc1

ion formed,atom,proton affinity (kJ/mol)
FC(F)(F)c1c[nH+]sc1,N,836.3